# Bonds broken and formed, computed (isolated molecules, 298.15 K, bond dissociation enthalpies in kcal/mol, from a machine-learned potential, ±0.5 kcal/mol)

CN(C)CC(N)CC(C)(C)C + chlorine (ClCl) → CC(C)(C)CCl + CN(C)CC(N)Cl: ΔH -29.4 kcal/mol
  broken: C-C in CN(C)CC(N)CC(C)(C)C 79.1, Cl-Cl in chlorine (ClCl) 57.8
  formed: C-Cl in CC(C)(C)CCl 86.1, C-Cl in CN(C)CC(N)Cl 80.2

CN(C)CC(N)CC(F)(F)F + hydrogen fluoride (F) → FCC(F)(F)F + CN(C)CCN: ΔH 20.5 kcal/mol
  broken: C-C in CN(C)CC(N)CC(F)(F)F 84.9, F-H in hydrogen fluoride (F) 136.3
  formed: C-F in FCC(F)(F)F 110.3, C-H in CN(C)CCN 90.4

CN(C)CC(N)CC(N)=O + hydrogen chloride (Cl) → NC(=O)CC(N)Cl + trimethylamine (CN(C)C): ΔH 3.6 kcal/mol
  broken: C-C in CN(C)CC(N)CC(N)=O 74.9, Cl-H in hydrogen chloride (Cl) 103.0
  formed: C-Cl in NC(=O)CC(N)Cl 81.9, C-H in trimethylamine (CN(C)C) 92.4

CN(C)CC(N)CCN + ammonia (N) → hydrazine (NN) + CN(C)CCCCN: ΔH 30.5 kcal/mol
  broken: N-C in CN(C)CC(N)CCN 86.9, N-H in ammonia (N) 107.2
  formed: N-N in hydrazine (NN) 65.4, C-H in CN(C)CCCCN 98.2

CN(C)CC(N)CCO + chlorine (ClCl) → hydrogen chloride (Cl) + CN(C)CC(N)CC(O)Cl: ΔH -33.7 kcal/mol
  broken: H-C in CN(C)CC(N)CCO 92.1, Cl-Cl in chlorine (ClCl) 57.8
  formed: H-Cl in hydrogen chloride (Cl) 103.0, C-Cl in CN(C)CC(N)CC(O)Cl 80.6

CN(C)CC(N)CS + methane (C) → CC(CS)CN(C)C + ammonia (N): ΔH -5.2 kcal/mol
  broken: C-N in CN(C)CC(N)CS 85.1, C-H in methane (C) 104.7
  formed: C-C in CC(CS)CN(C)C 87.8, N-H in ammonia (N) 107.2